Acidities, calculated (isolated molecules, 298.15 K, ±2 kJ/mol)

CC=CC(=O)CN(C)C:

ion formed,atom,deprotonation enthalpy (kJ/mol)
CC=CC(=O)[CH-]N(C)C,C,1512

N#CC(O)(O)CCO:

ion formed,atom,deprotonation enthalpy (kJ/mol)
N#CC([O-])(O)CCO,O,1416

C#Cc1cscc1C=C:

ion formed,atom,deprotonation enthalpy (kJ/mol)
[C-]#Cc1cscc1C=C,C,1540

NCC(N)=S:

ion formed,atom,deprotonation enthalpy (kJ/mol)
[NH-]C(=S)CN,N,1438